**Enthalpies of homolysis of OCCC=CC(F)(F)F (calculated, gas phase, 298.15 K, ±2 kJ/mol)**

| bond | radicals formed | enthalpy of homolysis (kJ/mol) |
| --- | --- | --- |
| C-O | [OH] + [CH2]CC=CC(F)(F)F | 397.1 |
| C-C | [CH2]O + [CH2]C=CC(F)(F)F | 306.2 |
| C-C | [CH2]CO + [CH]=CC(F)(F)F | 434.9 |
| C-C | [CH]=CCCO + F[C](F)F | 459.0 |
| C-F | OCCC=C[C](F)F + [F] | 487.5 |
| O-H | [O]CCC=CC(F)(F)F + [H] | 443.0 |
| C-H | O[CH]CC=CC(F)(F)F + [H] | 401.0 |
| C-H | OC[CH]C=CC(F)(F)F + [H] | 367.4 |
| C-H | OCC[C]=CC(F)(F)F + [H] | 458.3 |
| C-H | OCCC=[C]C(F)(F)F + [H] | 476.5 |